**Conformers of CC#CC/C=C/Br, computed (gas phase, atoms numbered as in the SMILES, hydrogens last, ±0.1 kcal/mol)**

conformer: shape; ΔE (kcal/mol)
1: C3-C4-C5-C6 0°; 0.00
2: C3-C4-C5-C6 122°; 0.85
3: C3-C4-C5-C6 -122°; 0.86